Electron affinities of radicals, computed (isolated molecules, 298.15 K, from a machine-learned potential, ±0.4 kcal/mol):

{"radical": "[NH]C1C=CCC1", "anion": "[NH-]C1C=CCC1", "electron_affinity_kcal_per_mol": 20.5}
{"radical": "CC(C)CO[CH]C=O", "anion": "CC(C)CO[CH-]C=O", "electron_affinity_kcal_per_mol": 32.5}
{"radical": "CC([NH])(C#N)C=O", "anion": "CC([NH-])(C#N)C=O", "electron_affinity_kcal_per_mol": 54.9}